## Bonds broken and formed, calculated (gas phase, 298.15 K, bond dissociation enthalpies in kcal/mol, ±0.5 kcal/mol)

CSCC(=O)CCN + Cl -> CSC(Cl)C(=O)CCN + [H][H]; broken C-H in CSCC(=O)CCN 84.7, Cl-H in Cl 103.0; formed C-Cl in CSC(Cl)C(=O)CCN 65.8, H-H in [H][H] 104.1; ΔH 187.7 - 169.9 = 17.8 kcal/mol